# Reaction enthalpies from bond strengths (calculated, gas phase, 298.15 K, bond dissociation enthalpies in kJ/mol, from a machine-learned potential, ±2 kJ/mol)

C=C(C)CC(O)C(N)=O + hydrogen bromide, Br -> C=C(C)CC(O)Br + formamide, NC=O: ΔH 39 kJ/mol
  broken: C-C in C=C(C)CC(O)C(N)=O 353, Br-H in hydrogen bromide, Br 365
  formed: C-Br in C=C(C)CC(O)Br 286, C-H in formamide, NC=O 393

C=CC(O)CS(C)(=O)=O + hydrogen sulfide, S -> CS(=O)(=O)CS + allyl alcohol, C=CCO: ΔH 40 kJ/mol
  broken: C-C in C=CC(O)CS(C)(=O)=O 316, S-H in hydrogen sulfide, S 380
  formed: C-S in CS(=O)(=O)CS 323, C-H in allyl alcohol, C=CCO 333

C=CCC(C)O + chloromethane, CCl -> methane, C + C=CC(Cl)C(C)O: ΔH -26 kJ/mol
  broken: H-C in C=CCC(C)O 367, C-Cl in chloromethane, CCl 350
  formed: H-C in methane, C 438, C-Cl in C=CC(Cl)C(C)O 305

C=CCC(O)Br + ammonia, N -> NBr + C=CCCO: ΔH 125 kJ/mol
  broken: Br-C in C=CCC(O)Br 291, N-H in ammonia, N 449
  formed: Br-N in NBr 218, C-H in C=CCCO 397

C=CCC(O)CB(O)O + hydrogen fluoride, F -> C=CF + CC(O)CB(O)O: ΔH 47 kJ/mol
  broken: C-C in C=CCC(O)CB(O)O 422, F-H in hydrogen fluoride, F 570
  formed: C-F in C=CF 519, C-H in CC(O)CB(O)O 426